## Calculated bond strengths (isolated molecules, 298.15 K, some bonds left out, from a machine-learned potential, ±0.02 eV)

### COC1CCCC(C=O)O1

| bond | radicals formed | bond dissociation enthalpy (eV) |
| --- | --- | --- |
| C-O | [CH3] (methyl radical) + [O]C1CCCC(C=O)O1 | 3.668 |
| C-O | C[O] (methoxy radical) + O=CC1CCC[CH]O1 | 3.963 |
| C-C | COC1CCC[CH]O1 + [CH]=O (formyl radical) | 3.499 |
| C-H | [CH2]OC1CCCC(C=O)O1 + [H] (hydrogen atom) | 4.209 |
| C-H | CO[C]1CCCC(C=O)O1 + [H] (hydrogen atom) | 4.161 |
| C-H | COC1[CH]CCC(C=O)O1 + [H] (hydrogen atom) | 4.394 |
| C-H | COC1C[CH]CC(C=O)O1 + [H] (hydrogen atom) | 4.327 |
| C-H | COC1CC[CH]C(C=O)O1 + [H] (hydrogen atom) | 4.350 |
| C-H | COC1CCCC([C]=O)O1 + [H] (hydrogen atom) | 3.911 |

### COC1CCCC(CN)O1

| bond | radicals formed | bond dissociation enthalpy (eV) |
| --- | --- | --- |
| C-O | [CH3] (methyl radical) + NCC1CCCC([O])O1 | 3.672 |
| C-O | C[O] (methoxy radical) + NCC1CCC[CH]O1 | 3.961 |
| C-C | COC1CCC[CH]O1 + [CH2]N | 3.591 |
| C-N | [CH2]C1CCCC(OC)O1 + [NH2] (amino radical) | 3.805 |
| C-H | [CH2]OC1CCCC(CN)O1 + [H] (hydrogen atom) | 4.208 |
| C-H | CO[C]1CCCC(CN)O1 + [H] (hydrogen atom) | 4.161 |
| C-H | COC1[CH]CCC(CN)O1 + [H] (hydrogen atom) | 4.394 |
| C-H | COC1C[CH]CC(CN)O1 + [H] (hydrogen atom) | 4.317 |
| C-H | COC1CC[CH]C(CN)O1 + [H] (hydrogen atom) | 4.357 |
| C-H | COC1CCC[C](CN)O1 + [H] (hydrogen atom) | 4.186 |
| C-H | COC1CCCC([CH]N)O1 + [H] (hydrogen atom) | 4.019 |
| N-H | COC1CCCC(C[NH])O1 + [H] (hydrogen atom) | 4.365 |

### COC1CCCC(CO)O1

| bond | radicals formed | bond dissociation enthalpy (eV) |
| --- | --- | --- |
| C-O | [CH3] (methyl radical) + [O]C1CCCC(CO)O1 | 3.670 |
| C-O | C[O] (methoxy radical) + OCC1CCC[CH]O1 | 3.963 |
| C-C | COC1CCC[CH]O1 + [CH2]O | 3.795 |
| C-O | [CH2]C1CCCC(OC)O1 + [OH] (hydroxyl radical) | 4.195 |
| C-H | [CH2]OC1CCCC(CO)O1 + [H] (hydrogen atom) | 4.225 |
| C-H | CO[C]1CCCC(CO)O1 + [H] (hydrogen atom) | 4.167 |
| C-H | COC1[CH]CCC(CO)O1 + [H] (hydrogen atom) | 4.397 |
| C-H | COC1C[CH]CC(CO)O1 + [H] (hydrogen atom) | 4.328 |
| C-H | COC1CC[CH]C(CO)O1 + [H] (hydrogen atom) | 4.359 |
| C-H | COC1CCC[C](CO)O1 + [H] (hydrogen atom) | 4.219 |
| C-H | COC1CCCC([CH]O)O1 + [H] (hydrogen atom) | 4.154 |
| O-H | COC1CCCC(C[O])O1 + [H] (hydrogen atom) | 4.630 |

### COC1CCCC(N(C)C)O1

| bond | radicals formed | bond dissociation enthalpy (eV) |
| --- | --- | --- |
| C-O | [CH3] (methyl radical) + CN(C)C1CCCC([O])O1 | 3.612 |
| C-O | C[O] (methoxy radical) + CN(C)C1CCC[CH]O1 | 3.884 |
| C-N | COC1CCC[CH]O1 + C[N]C | 3.497 |
| C-N | C[N]C1CCCC(OC)O1 + [CH3] (methyl radical) | 3.471 |
| C-H | [CH2]OC1CCCC(N(C)C)O1 + [H] (hydrogen atom) | 4.219 |
| C-H | CO[C]1CCCC(N(C)C)O1 + [H] (hydrogen atom) | 4.080 |
| C-H | COC1[CH]CCC(N(C)C)O1 + [H] (hydrogen atom) | 4.412 |
| C-H | COC1C[CH]CC(N(C)C)O1 + [H] (hydrogen atom) | 4.272 |
| C-H | COC1CC[CH]C(N(C)C)O1 + [H] (hydrogen atom) | 4.332 |
| C-H | COC1CCC[C](N(C)C)O1 + [H] (hydrogen atom) | 4.032 |
| C-H | [CH2]N(C)C1CCCC(OC)O1 + [H] (hydrogen atom) | 4.012 |

### COC1CCCC(N)O1

| bond | radicals formed | bond dissociation enthalpy (eV) |
| --- | --- | --- |
| C-O | [CH3] (methyl radical) + NC1CCCC([O])O1 | 3.658 |
| C-O | C[O] (methoxy radical) + NC1CCC[CH]O1 | 3.925 |
| C-N | COC1CCC[CH]O1 + [NH2] (amino radical) | 3.931 |
| C-H | [CH2]OC1CCCC(N)O1 + [H] (hydrogen atom) | 4.191 |
| C-H | CO[C]1CCCC(N)O1 + [H] (hydrogen atom) | 4.133 |
| C-H | COC1[CH]CCC(N)O1 + [H] (hydrogen atom) | 4.391 |
| C-H | COC1C[CH]CC(N)O1 + [H] (hydrogen atom) | 4.312 |
| C-H | COC1CC[CH]C(N)O1 + [H] (hydrogen atom) | 4.362 |
| C-H | COC1CCC[C](N)O1 + [H] (hydrogen atom) | 4.130 |
| N-H | COC1CCCC([NH])O1 + [H] (hydrogen atom) | 4.442 |

### COC1CCCC(NC(C)=O)O1

| bond | radicals formed | bond dissociation enthalpy (eV) |
| --- | --- | --- |
| C-O | [CH3] (methyl radical) + CC(=O)NC1CCCC([O])O1 | 3.619 |
| C-O | C[O] (methoxy radical) + CC(=O)NC1CCC[CH]O1 | 3.911 |
| C-N | COC1CCC[CH]O1 + CC([NH])=O | 4.145 |
| C-N | COC1CCCC([NH])O1 + C[C]=O (acetyl radical) | 4.068 |
| C-C | COC1CCCC(N[C]=O)O1 + [CH3] (methyl radical) | 3.733 |
| C-H | [CH2]OC1CCCC(NC(C)=O)O1 + [H] (hydrogen atom) | 4.132 |
| C-H | CO[C]1CCCC(NC(C)=O)O1 + [H] (hydrogen atom) | 4.106 |
| C-H | COC1[CH]CCC(NC(C)=O)O1 + [H] (hydrogen atom) | 4.348 |
| C-H | COC1C[CH]CC(NC(C)=O)O1 + [H] (hydrogen atom) | 4.277 |
| C-H | COC1CC[CH]C(NC(C)=O)O1 + [H] (hydrogen atom) | 4.339 |
| C-H | COC1CCC[C](NC(C)=O)O1 + [H] (hydrogen atom) | 4.045 |
| N-H | COC1CCCC([N]C(C)=O)O1 + [H] (hydrogen atom) | 4.751 |
| C-H | [CH2]C(=O)NC1CCCC(OC)O1 + [H] (hydrogen atom) | 4.220 |

### COC1CCCC(O)O1

| bond | radicals formed | bond dissociation enthalpy (eV) |
| --- | --- | --- |
| C-O | [CH3] (methyl radical) + [O]C1CCCC(O)O1 | 3.612 |
| C-O | C[O] (methoxy radical) + OC1CCC[CH]O1 | 3.914 |
| C-O | COC1CCC[CH]O1 + [OH] (hydroxyl radical) | 4.296 |
| C-H | [CH2]OC1CCCC(O)O1 + [H] (hydrogen atom) | 4.220 |
| C-H | CO[C]1CCCC(O)O1 + [H] (hydrogen atom) | 4.145 |
| C-H | COC1[CH]CCC(O)O1 + [H] (hydrogen atom) | 4.395 |
| C-H | COC1C[CH]CC(O)O1 + [H] (hydrogen atom) | 4.275 |
| C-H | COC1CC[CH]C(O)O1 + [H] (hydrogen atom) | 4.372 |
| C-H | COC1CCC[C](O)O1 + [H] (hydrogen atom) | 4.089 |
| O-H | COC1CCCC([O])O1 + [H] (hydrogen atom) | 4.548 |

### COC1CCCC(OC(C)=O)O1

| bond | radicals formed | bond dissociation enthalpy (eV) |
| --- | --- | --- |
| C-O | [CH3] (methyl radical) + CC(=O)OC1CCCC([O])O1 | 3.623 |
| C-O | C[O] (methoxy radical) + CC(=O)OC1CCC[CH]O1 | 3.936 |
| C-O | COC1CCC[CH]O1 + CC([O])=O | 3.915 |
| C-O | COC1CCCC([O])O1 + C[C]=O (acetyl radical) | 4.169 |
| C-C | COC1CCCC(O[C]=O)O1 + [CH3] (methyl radical) | 4.055 |
| C-H | [CH2]OC1CCCC(OC(C)=O)O1 + [H] (hydrogen atom) | 4.172 |
| C-H | CO[C]1CCCC(OC(C)=O)O1 + [H] (hydrogen atom) | 4.125 |
| C-H | COC1[CH]CCC(OC(C)=O)O1 + [H] (hydrogen atom) | 4.411 |
| C-H | COC1C[CH]CC(OC(C)=O)O1 + [H] (hydrogen atom) | 4.299 |
| C-H | COC1CCC[C](OC(C)=O)O1 + [H] (hydrogen atom) | 4.237 |
| C-H | [CH2]C(=O)OC1CCCC(OC)O1 + [H] (hydrogen atom) | 4.273 |